Isomers, computed (isolated molecules, 298.15 K)

C16H18F3N5 (±0.3 kcal/mol)

isomer	relative enthalpy (kcal/mol)
C#Cc1cc2nc[nH]c2cc1[C@](N)(NCN)[C@@H](C=C)CC(F)(F)F	2.1
C#Cc1cc2nc[nH]c2cc1[C@](N)(NCN)[C@H](C=C)CC(F)(F)F	0.0

C7H15NOS (±0.5 kcal/mol)

isomer	relative enthalpy (kcal/mol)
CSC/C(=N\O)C(C)(C)C	45.0
CS/C(CC(C)(C)C)=N/O	42.1
CSCN(C)/C=C/CCO	39.3
CS/C=C/N(C)CCCO	38.3
C[S@](=O)CC(=N)C(C)(C)C	32.0
CS[C@](N)(O)CC1CCC1	28.5
CSC[C@](N)(O)C1CCC1	26.1
CS[C@H](C)CCNC(C)=O	0.0

C9H15N5O (±0.2 kcal/mol)

isomer	relative enthalpy (kcal/mol)
O/N=C/c1[nH]nnc1NCC1CCCC1	0.9
O/N=C\c1[nH]nnc1NCC1CCCC1	0.0

C12H17OP (±0.2 kcal/mol)

isomer	relative enthalpy (kcal/mol)
CP(C)[C@H]1C=CCC[C@@H]1c1ccco1	0.7
CP(C)[C@H]1C=CCC[C@H]1c1ccco1	0.0

C9H10O3 (±0.2 kcal/mol)

isomer	relative enthalpy (kcal/mol)
CC#CCC(=O)/C=C\OC(C)=O	1.1
CC#CCC(=O)/C=C/OC(C)=O	0.0

C8H14Si (±0.19 kcal/mol)

isomer	relative enthalpy (kcal/mol)
C#C/C(C)=C/[Si](C)(C)C	1.5
C#C/C(C)=C\[Si](C)(C)C	0.0